Calculated conformers (gas phase, atoms numbered as in the SMILES, hydrogens last, machine-learned potential, ±0.1 kcal/mol)

CC(C)(C)c1cc(C(=O)[C@H]2C[C@H](O)CCO2)nnn1:

conformer,shape,ΔE (kcal/mol)
1,C1-C2-C5-C6 0°; C6-C7-C8-O9 4°; C7-C8-C10-C11 73°; C11-C12-O13-H34 50°; C8 on C10 equatorial; O13 on C12 axial,0.00
2,C1-C2-C5-C6 -121°; C6-C7-C8-O9 -24°; C7-C8-C10-C11 179°; C11-C12-O13-H34 60°; C8 on C10 equatorial; O13 on C12 axial,0.47
3,C1-C2-C5-C6 -122°; C6-C7-C8-O9 -20°; C7-C8-C10-C11 176°; C11-C12-O13-H34 -180°; C8 on C10 equatorial; O13 on C12 axial,0.56
4,C1-C2-C5-C6 0°; C6-C7-C8-O9 -21°; C7-C8-C10-C11 176°; C11-C12-O13-H34 -65°; C8 on C10 equatorial; O13 on C12 axial,1.81
5,C1-C2-C5-C6 -180°; C6-C7-C8-O9 7°; C7-C8-C10-C11 70°; C11-C12-O13-H34 -177°; C8 on C10 axial; O13 on C12 equatorial,2.15

CC(C)(C)c1cc(C(=O)[C@H]2C[C@@H](O)CCO2)nnn1:

conformer,shape,ΔE (kcal/mol)
1,C1-C2-C5-C6 -120°; C6-C7-C8-O9 -22°; C7-C8-C10-C11 178°; C11-C12-O13-H34 -57°; C8 on C10 equatorial; O13 on C12 equatorial,0.00
2,C1-C2-C5-C6 122°; C6-C7-C8-O9 3°; C7-C8-C10-C11 76°; C11-C12-O13-H34 -178°; C8 on C10 equatorial; O13 on C12 equatorial,0.19
3,C1-C2-C5-C6 -121°; C6-C7-C8-O9 -20°; C7-C8-C10-C11 176°; C11-C12-O13-H34 180°; C8 on C10 equatorial; O13 on C12 equatorial,0.21
4,C1-C2-C5-C6 1°; C6-C7-C8-O9 1°; C7-C8-C10-C11 77°; C11-C12-O13-H34 65°; C8 on C10 equatorial; O13 on C12 equatorial,0.25
5,C1-C2-C5-C6 61°; C6-C7-C8-O9 -21°; C7-C8-C10-C11 176°; C11-C12-O13-H34 -180°; C8 on C10 equatorial; O13 on C12 equatorial,0.98

CC(C)(C)c1cc(C(=O)[C@H]2CC[C@@H](C(=O)O)C2)nc([N+](=O)[O-])c1:

conformer,shape,ΔE (kcal/mol)
1,C1-C2-C5-C6 179°; C6-C7-C8-O9 -3°; C7-C8-C10-C11 174°; C12-C13-C14-O15 87°; C13-C14-O16-H40 177°,0.00
2,C1-C2-C5-C6 -2°; C6-C7-C8-O9 -5°; C7-C8-C10-C11 175°; C12-C13-C14-O15 92°; C13-C14-O16-H40 177°,0.02
3,C1-C2-C5-C6 -120°; C6-C7-C8-O9 -10°; C7-C8-C10-C11 178°; C12-C13-C14-O15 112°; C13-C14-O16-H40 179°,0.18
4,C1-C2-C5-C6 -1°; C6-C7-C8-O9 2°; C7-C8-C10-C11 74°; C12-C13-C14-O15 8°; C13-C14-O16-H40 -178°,0.52
5,C1-C2-C5-C6 1°; C6-C7-C8-O9 0°; C7-C8-C10-C11 172°; C12-C13-C14-O15 3°; C13-C14-O16-H40 -179°,0.96

CC(C)(C)c1cc(C(=O)OCCCc2c[nH]nn2)n[nH]1:

conformer,shape,ΔE (kcal/mol)
1,C1-C2-C5-C6 114°; C6-C7-C8-O9 -170°; C7-C8-O10-C11 -169°; C8-O10-C11-C12 75°; O10-C11-C12-C13 50°,0.00
2,C1-C2-C5-C6 2°; C6-C7-C8-O9 -7°; C7-C8-O10-C11 172°; C8-O10-C11-C12 -75°; O10-C11-C12-C13 -40°,0.38
3,C1-C2-C5-C6 -121°; C6-C7-C8-O9 179°; C7-C8-O10-C11 -178°; C8-O10-C11-C12 108°; O10-C11-C12-C13 -71°,0.74
4,C1-C2-C5-C6 -13°; C6-C7-C8-O9 178°; C7-C8-O10-C11 179°; C8-O10-C11-C12 -108°; O10-C11-C12-C13 70°,0.81
5,C1-C2-C5-C6 128°; C6-C7-C8-O9 1°; C7-C8-O10-C11 180°; C8-O10-C11-C12 -178°; O10-C11-C12-C13 62°,1.93

CC(C)(C)c1cc(C(=O)c2ncncc2NN)ncn1:

conformer,shape,ΔE (kcal/mol)
1,C1-C2-C5-C6 -120°; C6-C7-C8-O9 -127°; C7-C8-C10-N11 4°; C14-C15-N16-N17 11°; C15-N16-N17-H34 -132°; hydrogen bond N16-H···O9 1.90 Å,0.00
2,C1-C2-C5-C6 -56°; C6-C7-C8-O9 130°; C7-C8-C10-N11 -5°; C14-C15-N16-N17 -10°; C15-N16-N17-H34 132°; hydrogen bond N16-H···O9 1.90 Å,0.80
3,C1-C2-C5-C6 0°; C6-C7-C8-O9 -47°; C7-C8-C10-N11 -20°; C14-C15-N16-N17 -12°; C15-N16-N17-H34 -45°; hydrogen bond N16-H···O9 2.00 Å,0.85
4,C1-C2-C5-C6 -55°; C6-C7-C8-O9 -49°; C7-C8-C10-N11 -17°; C14-C15-N16-N17 -13°; C15-N16-N17-H34 136°; hydrogen bond N16-H···O9 1.96 Å,0.93

CC(C)(C)c1cc(C(F)(F)F)cnc1Br:

conformer,shape,ΔE (kcal/mol)
1,C1-C2-C5-C6 0°; C6-C7-C8-F9 153°,0.00
2,C1-C2-C5-C6 -180°; C6-C7-C8-F9 -31°,3.96